Geometry and vibrations, computed (gas phase, Å, at the energy minimum)

NC(=O)c1cccc(/C=C/c2ncc(CCc3ccccn3)[nH]2)c1, C19H18N4O:

42
NC(=O)c1cccc(/C=C/c2ncc(CCc3ccccn3)[nH]2)c1 C19H18N4O
N -5.1707 3.4021 -2.1919
C -4.2158 3.6429 -3.1381
O -4.3690 4.4765 -4.0108
C -2.9567 2.8410 -3.0236
C -2.1466 2.7532 -4.1574
C -0.9695 2.0232 -4.1017
C -0.5946 1.3927 -2.9202
C -1.3857 1.4782 -1.7713
C -0.9402 0.8032 -0.5528
C -1.6245 0.7046 0.5995
C -1.1561 0.0203 1.7824
N -1.8649 -0.1164 2.8918
C -1.0672 -0.8387 3.7422
C 0.1338 -1.1361 3.1464
C 1.3296 -1.8888 3.6209
C 1.8135 -2.9923 2.6573
C 2.8414 -2.5482 1.6479
C 4.0641 -3.2118 1.5458
C 4.9917 -2.7987 0.6007
C 4.6770 -1.7247 -0.2196
C 3.4426 -1.1156 -0.0501
N 2.5415 -1.5100 0.8534
N 0.0606 -0.5787 1.8989
C -2.5737 2.2163 -1.8425
H -6.0563 3.8518 -2.3405
H -5.1692 2.5389 -1.6829
H -2.4571 3.2644 -5.0566
H -0.3396 1.9445 -4.9765
H 0.3265 0.8251 -2.8816
H 0.0362 0.3335 -0.6240
H -2.6088 1.1386 0.7128
H -1.3934 -1.1052 4.7331
H 1.0622 -2.3470 4.5724
H 2.1572 -1.2042 3.8244
H 0.9521 -3.4061 2.1287
H 2.2497 -3.8050 3.2370
H 4.2776 -4.0431 2.2022
H 5.9422 -3.3045 0.5082
H 5.3645 -1.3636 -0.9693
H 3.1586 -0.2709 -0.6649
H 0.8141 -0.6734 1.2233
H -3.1775 2.3321 -0.9530

Harmonic vibrations (cm^-1): 6, 22, 26, 34, 46, 67, 75, 102, 116, 134, 148, 165, 218, 236, 250, 280, 287, 338, 364, 369, 379, 410, 410, 442, 462, 493, 522, 538, 572, 580, 588, 629, 634, 647, 679, 692, 715, 740, 757, 761, 775, 793, 802, 812, 824, 845, 865, 904, 913, 933, 941, 946, 952, 982, 984, 1002, 1014, 1016, 1017, 1024, 1040, 1055, 1075, 1090, 1111, 1122, 1140, 1165, 1169, 1184, 1202, 1220, 1232, 1248, 1258, 1275, 1279, 1306, 1313, 1335, 1348, 1349, 1365, 1381, 1387, 1441, 1467, 1470, 1480, 1482, 1492, 1506, 1516, 1530, 1616, 1621, 1626, 1631, 1646, 1650, 1693, 1756, 3029, 3045, 3092, 3100, 3135, 3170, 3172, 3186, 3191, 3195, 3196, 3205, 3217, 3217, 3248, 3434, 3601, 3733
Zero-point energy: 889.5 kJ/mol
Entropy at 298.15 K (vibrations below 60 cm^-1 counted as 60): 630.9 J/(mol K)
Rotational constants (GHz): 0.422, 0.097, 0.080

O=S(=O)(N[C@@H]1C[C@@H]2CCOC[C@@H]2COCO1)c1c[nH]nn1, C11H18N4O5S:

39
O=S(=O)(N[C@@H]1C[C@@H]2CCOC[C@@H]2COCO1)c1c[nH]nn1 C11H18N4O5S
O -0.7368 1.3393 3.7178
S -1.0987 -0.0081 3.4272
O -1.3605 -0.9607 4.4484
N 0.0272 -0.6517 2.4681
C 0.4896 0.0733 1.2982
C 0.2830 -0.7644 0.0379
C 0.1986 0.0450 -1.2676
C -0.6814 -0.6762 -2.2967
C 0.0329 -1.8732 -2.8985
O 1.2414 -1.4826 -3.5288
C 2.1244 -0.8841 -2.6026
C 1.5323 0.3660 -1.9627
C 2.5746 1.0185 -1.0663
O 1.9585 1.9693 -0.2018
C 2.1911 1.7038 1.1523
O 1.8512 0.3921 1.5045
C -2.5227 0.1235 2.4103
C -3.4063 1.1670 2.3216
N -4.3010 0.7347 1.4134
N -3.9955 -0.4901 0.9523
N -2.9115 -0.8667 1.5612
H -0.0445 -1.6561 2.3982
H -0.0870 1.0006 1.2297
H 1.0698 -1.5224 0.0100
H -0.6678 -1.2878 0.1589
H -0.2805 0.9953 -1.0226
H -0.9260 0.0141 -3.1068
H -1.6194 -0.9958 -1.8375
H -0.5719 -2.3440 -3.6701
H 0.2472 -2.6247 -2.1274
H 2.3930 -1.6118 -1.8241
H 3.0305 -0.6401 -3.1565
H 1.2923 1.0583 -2.7749
H 3.3207 1.5354 -1.6724
H 3.0836 0.2566 -0.4724
H 3.2479 1.7962 1.4070
H 1.5917 2.4292 1.7041
H -3.4516 2.1221 2.8096
H -5.1183 1.2004 1.0592

Harmonic vibrations (cm^-1): 12, 24, 43, 51, 87, 92, 124, 153, 161, 195, 202, 233, 249, 287, 319, 344, 349, 354, 383, 397, 420, 440, 459, 478, 482, 506, 546, 567, 592, 610, 636, 662, 685, 691, 732, 787, 838, 851, 883, 897, 932, 946, 970, 984, 1000, 1004, 1017, 1025, 1049, 1052, 1066, 1082, 1095, 1119, 1124, 1126, 1151, 1158, 1176, 1190, 1202, 1207, 1234, 1246, 1247, 1254, 1297, 1299, 1307, 1312, 1320, 1327, 1330, 1344, 1372, 1380, 1389, 1400, 1403, 1415, 1424, 1432, 1435, 1444, 1472, 1482, 1483, 1490, 1503, 1511, 1516, 1529, 1557, 2972, 2984, 3030, 3032, 3034, 3034, 3041, 3042, 3049, 3082, 3084, 3087, 3091, 3102, 3111, 3300, 3592, 3660
Zero-point energy: 837.3 kJ/mol
Entropy at 298.15 K (vibrations below 60 cm^-1 counted as 60): 578.9 J/(mol K)
Rotational constants (GHz): 0.446, 0.201, 0.161

O=S(=O)(N[C@@H]1C[C@@H]2CCOC[C@H]2COCO1)c1c[nH]nn1, C11H18N4O5S:

39
O=S(=O)(N[C@@H]1C[C@@H]2CCOC[C@H]2COCO1)c1c[nH]nn1 C11H18N4O5S
O -2.7693 3.3429 -2.1406
S -2.4607 2.0266 -1.6923
O -2.8936 0.8613 -2.3831
N -0.8651 1.9247 -1.5260
C -0.1960 0.6629 -1.2670
C 0.6675 0.7681 -0.0148
C 1.0455 -0.5735 0.6228
C 1.1992 -0.4097 2.1359
C 1.5305 -1.7362 2.7927
O 2.7052 -2.3070 2.2474
C 2.5625 -2.5307 0.8601
C 2.3168 -1.2409 0.0833
C 2.2895 -1.5306 -1.4173
O 0.9751 -1.8773 -1.8478
C 0.4760 -0.9941 -2.8121
O 0.5702 0.3447 -2.4128
C -3.1040 1.9324 -0.0632
C -4.0482 2.7342 0.5208
N -4.1767 2.2073 1.7538
N -3.3639 1.1536 1.9359
N -2.7096 0.9810 0.8269
H -0.4078 2.7828 -1.2604
H -0.9695 -0.0928 -1.1223
H 1.5581 1.3590 -0.2504
H 0.0833 1.3248 0.7204
H 0.2155 -1.2666 0.4535
H 1.9947 0.3089 2.3530
H 0.2705 -0.0192 2.5587
H 0.6910 -2.4318 2.6618
H 1.7153 -1.6180 3.8583
H 1.7359 -3.2307 0.6731
H 3.4890 -2.9996 0.5317
H 3.1659 -0.5772 0.2818
H 2.6382 -0.6604 -1.9713
H 2.9505 -2.3697 -1.6481
H -0.5618 -1.2864 -2.9762
H 1.0496 -1.0486 -3.7389
H -4.5960 3.5858 0.1648
H -4.7735 2.4999 2.5076

Harmonic vibrations (cm^-1): 13, 23, 36, 58, 82, 97, 118, 151, 168, 179, 203, 230, 237, 288, 307, 331, 352, 354, 364, 372, 407, 422, 437, 468, 480, 499, 544, 575, 601, 606, 651, 655, 679, 688, 732, 795, 837, 843, 903, 911, 919, 938, 964, 985, 994, 1007, 1016, 1028, 1050, 1065, 1079, 1090, 1095, 1112, 1124, 1138, 1154, 1166, 1174, 1181, 1201, 1207, 1209, 1236, 1245, 1278, 1297, 1297, 1308, 1317, 1326, 1329, 1330, 1341, 1356, 1379, 1387, 1399, 1402, 1414, 1417, 1423, 1431, 1441, 1470, 1479, 1482, 1486, 1502, 1510, 1511, 1528, 1558, 2975, 2981, 3013, 3021, 3022, 3032, 3034, 3042, 3074, 3076, 3085, 3095, 3098, 3104, 3107, 3302, 3608, 3661
Zero-point energy: 836.2 kJ/mol
Entropy at 298.15 K (vibrations below 60 cm^-1 counted as 60): 582.9 J/(mol K)
Rotational constants (GHz): 0.468, 0.189, 0.146